## Vibrations (computed, gas phase, harmonic)

### O=C(/C=C(/O)CCl)CCF, C6H8ClFO2

Harmonic vibrations (cm^-1): 20, 55, 90, 91, 140, 178, 201, 271, 300, 378, 406, 500, 550, 555, 580, 730, 780, 802, 847, 872, 927, 970, 1042, 1078, 1092, 1133, 1190, 1230, 1252, 1291, 1305, 1314, 1369, 1430, 1449, 1460, 1475, 1526, 1652, 1727, 3046, 3085, 3086, 3123, 3142, 3180, 3198, 3691
Zero-point energy: 358 kJ/mol
Entropy at 298.15 K (vibrations below 60 cm^-1 counted as 60): 437.9 J/(mol K)
Rotational constants (GHz): 3.551, 0.382, 0.347

### O=C(/C=C(\O)CCl)CCF, C6H8ClFO2

Harmonic vibrations (cm^-1): 43, 60, 86, 89, 141, 164, 174, 282, 327, 425, 433, 501, 527, 615, 744, 794, 818, 819, 929, 945, 946, 971, 1054, 1083, 1097, 1154, 1206, 1213, 1232, 1297, 1314, 1350, 1410, 1429, 1461, 1472, 1480, 1527, 1653, 1701, 3049, 3085, 3090, 3090, 3142, 3147, 3203, 3244
Zero-point energy: 359 kJ/mol
Entropy at 298.15 K (vibrations below 60 cm^-1 counted as 60): 437.3 J/(mol K)
Rotational constants (GHz): 2.281, 0.430, 0.365

### O=C(/C=C(/O)CCl)CCO, C6H9ClO3

Harmonic vibrations (cm^-1): 24, 45, 102, 120, 177, 183, 248, 271, 297, 383, 446, 501, 541, 552, 558, 587, 696, 769, 843, 867, 898, 912, 928, 990, 1065, 1101, 1111, 1189, 1214, 1246, 1258, 1292, 1329, 1398, 1401, 1433, 1448, 1450, 1461, 1511, 1646, 1721, 3027, 3033, 3078, 3108, 3123, 3180, 3198, 3689, 3796
Zero-point energy: 391 kJ/mol
Entropy at 298.15 K (vibrations below 60 cm^-1 counted as 60): 432.5 J/(mol K)
Rotational constants (GHz): 2.822, 0.454, 0.401

### O=C(/C=C(/O)CF)CC(F)F, C6H7F3O2

Harmonic vibrations (cm^-1): 25, 35, 87, 100, 168, 185, 218, 264, 330, 370, 397, 482, 508, 558, 590, 601, 617, 756, 838, 849, 907, 972, 1029, 1043, 1061, 1088, 1144, 1159, 1241, 1250, 1261, 1307, 1368, 1376, 1403, 1440, 1459, 1466, 1479, 1660, 1736, 3060, 3108, 3114, 3143, 3166, 3205, 3756
Zero-point energy: 343 kJ/mol
Entropy at 298.15 K (vibrations below 60 cm^-1 counted as 60): 437.8 J/(mol K)
Rotational constants (GHz): 3.038, 0.413, 0.385